Geometry of C=CC(=C)CC(C)=O, C7H10O, computed (isolated molecules, Å, at the energy minimum):

18
C=CC(=C)CC(C)=O
O 2.377 -0.958 0.529
H -2.517 -0.912 0.694
H -1.230 1.619 -1.669
H 0.509 -1.710 -0.910
H -0.432 -1.950 0.565
C 0.877 0.244 1.932
C -2.174 -0.156 0.002
H 0.454 1.172 1.545
H 1.765 0.459 2.517
C -0.484 0.876 -1.409
C 0.737 0.956 -1.951
C -0.919 -0.158 -0.470
H 0.111 -0.217 2.556
H 1.516 0.241 -1.726
C 0.077 -1.203 -0.048
H -2.881 0.604 -0.301
C 1.231 -0.658 0.782
H 0.982 1.751 -2.640

Rotational constants (GHz): 2.731, 1.663, 1.289